## Tautomers, calculated (isolated molecules, 298.15 K, ±1.5 kJ/mol)

{"tautomer_a": "CC(O)=C(N)CCN", "tautomer_b": "CC(=O)C(N)CCN", "delta_h_a_to_b_kj_per_mol": -25, "delta_g_a_to_b_kj_per_mol": -28, "b_at_equilibrium": ">99"}
{"tautomer_a": "C=C(O)C(N)CCN", "tautomer_b": "CC(=O)C(N)CCN", "delta_h_a_to_b_kj_per_mol": -41, "delta_g_a_to_b_kj_per_mol": -48, "b_at_equilibrium": ">99"}
{"tautomer_a": "CC(O)C(=N)CCN", "tautomer_b": "CC(=O)C(N)CCN", "delta_h_a_to_b_kj_per_mol": -20, "delta_g_a_to_b_kj_per_mol": -25, "b_at_equilibrium": ">99"}
{"tautomer_a": "CC(O)C(N)=CCN", "tautomer_b": "CC(=O)C(N)CCN", "delta_h_a_to_b_kj_per_mol": -33, "delta_g_a_to_b_kj_per_mol": -35, "b_at_equilibrium": ">99"}